# Bonds broken and formed (calculated, gas phase, 298.15 K, bond dissociation enthalpies in kJ/mol, from a machine-learned potential, ±2 kJ/mol)

CCCOC(C)=S + CCl → CC + CC(=S)OCCCl
Broken: C-C in CCCOC(C)=S 379.6, C-Cl in CCl 349.7
Formed: C-C in CC 376.5, C-Cl in CC(=S)OCCCl 351.7
ΔH = 729.3 - 728.2 = 1.1 kJ/mol

COC(O)CC(C)=O + [H][H] → COC(C)O + CC=O
Broken: C-C in COC(O)CC(C)=O 362.6, H-H in [H][H] 435.4
Formed: C-H in COC(C)O 431.8, C-H in CC=O 372.9
ΔH = 798.0 - 804.7 = -6.7 kJ/mol